# Geometry (calculated, gas phase, Å, at the energy minimum)

26
C11H14O
H -2.302 2.423 -1.864
C -0.408 -0.306 -2.515
H 1.447 -0.777 -1.538
C 0.627 -0.075 -1.613
C 0.897 -0.704 1.572
C 1.231 0.774 1.631
C 0.617 1.052 -0.792
C -0.811 -2.565 1.451
O 1.775 -1.526 1.414
H -0.276 -3.162 2.186
H -0.915 -0.753 2.649
H 2.038 0.911 2.351
C -0.559 -1.086 1.668
H 2.584 0.698 -0.033
H -1.874 -2.789 1.526
H -2.271 0.411 -3.306
C -1.467 0.589 -2.606
C 1.690 1.255 0.245
C -0.449 1.946 -0.894
H -0.385 -1.184 -3.145
H 1.959 2.310 0.305
H -1.097 -0.473 0.939
C -1.485 1.720 -1.794
H -0.461 -2.869 0.467
H -0.468 2.827 -0.263
H 0.365 1.350 1.958
SMILES: CCC(=O)CCc1ccccc1

21
C6H13NO
H -2.574 -0.664 -1.906
H 0.617 1.095 1.122
H -1.749 0.838 -2.374
C 2.730 0.677 1.434
H -2.165 -1.540 0.403
H -3.025 0.878 -1.152
H 2.597 -0.023 2.256
H 3.590 0.343 0.859
H -0.310 -1.690 -1.175
H 0.272 -0.190 -1.921
O 1.761 -1.610 0.189
C -0.064 -0.636 -0.981
H -2.615 0.058 1.039
C -1.788 -0.539 0.658
N -1.196 0.129 -0.490
H -1.050 -0.649 1.452
H 1.598 1.438 -0.260
C 1.486 0.733 0.568
C -2.188 0.298 -1.537
C 1.123 -0.604 -0.031
H 2.949 1.659 1.848
SMILES: CCC(=O)CN(C)C